# Tautomeric equilibria (calculated, gas phase, 298.15 K, from a machine-learned potential, ±0.3 kcal/mol)

{"tautomer_a": "C=C(O)C=CP(C)C", "tautomer_b": "CC(=O)C=CP(C)C", "delta_h_a_to_b_kcal_per_mol": -10.0, "delta_g_a_to_b_kcal_per_mol": -10.8}
{"tautomer_a": "C=C(O)C=C[SiH3]", "tautomer_b": "CC(=O)C=C[SiH3]", "delta_h_a_to_b_kcal_per_mol": -9.9, "delta_g_a_to_b_kcal_per_mol": -9.8}
{"tautomer_a": "C=CC=C(O)CBr", "tautomer_b": "CC=CC(=O)CBr", "delta_h_a_to_b_kcal_per_mol": -7.7, "delta_g_a_to_b_kcal_per_mol": -8.5}
{"tautomer_a": "C=CCC(=O)CBr", "tautomer_b": "CC=CC(=O)CBr", "delta_h_a_to_b_kcal_per_mol": -4.5, "delta_g_a_to_b_kcal_per_mol": -4.7}
{"tautomer_a": "C=CCC(O)=CBr", "tautomer_b": "CC=CC(=O)CBr", "delta_h_a_to_b_kcal_per_mol": -11.2, "delta_g_a_to_b_kcal_per_mol": -11.9}
{"tautomer_a": "CC=CC(O)=CBr", "tautomer_b": "CC=CC(=O)CBr", "delta_h_a_to_b_kcal_per_mol": -5.9, "delta_g_a_to_b_kcal_per_mol": -6.7}
{"tautomer_a": "C=CCC(=O)CCC#N", "tautomer_b": "CC=CC(=O)CCC#N", "delta_h_a_to_b_kcal_per_mol": -4.8, "delta_g_a_to_b_kcal_per_mol": -4.6}
{"tautomer_a": "C=CC=C(O)CCC#N", "tautomer_b": "CC=CC(=O)CCC#N", "delta_h_a_to_b_kcal_per_mol": -10.8, "delta_g_a_to_b_kcal_per_mol": -11.1}
{"tautomer_a": "C=CCC(O)=CCC#N", "tautomer_b": "CC=CC(=O)CCC#N", "delta_h_a_to_b_kcal_per_mol": -14.5, "delta_g_a_to_b_kcal_per_mol": -15.0}
{"tautomer_a": "CC=CC(O)=CCC#N", "tautomer_b": "CC=CC(=O)CCC#N", "delta_h_a_to_b_kcal_per_mol": -10.7, "delta_g_a_to_b_kcal_per_mol": -11.4}
{"tautomer_a": "CC=CC(O)=CCl", "tautomer_b": "CC=CC(=O)CCl", "delta_h_a_to_b_kcal_per_mol": -4.9, "delta_g_a_to_b_kcal_per_mol": -5.7}
{"tautomer_a": "C=CCC(O)=CCl", "tautomer_b": "CC=CC(=O)CCl", "delta_h_a_to_b_kcal_per_mol": -10.3, "delta_g_a_to_b_kcal_per_mol": -11.0}
{"tautomer_a": "C=CCC(=O)CCl", "tautomer_b": "CC=CC(=O)CCl", "delta_h_a_to_b_kcal_per_mol": -4.4, "delta_g_a_to_b_kcal_per_mol": -4.6}
{"tautomer_a": "C=CC=C(O)CCl", "tautomer_b": "CC=CC(=O)CCl", "delta_h_a_to_b_kcal_per_mol": -7.7, "delta_g_a_to_b_kcal_per_mol": -8.6}
{"tautomer_a": "C=CCC(=O)CO", "tautomer_b": "CC=CC(=O)CO", "delta_h_a_to_b_kcal_per_mol": -4.8, "delta_g_a_to_b_kcal_per_mol": -4.9}
{"tautomer_a": "C=CCC(O)C=O", "tautomer_b": "CC=CC(=O)CO", "delta_h_a_to_b_kcal_per_mol": -8.2, "delta_g_a_to_b_kcal_per_mol": -8.5}
{"tautomer_a": "C=CCC(O)=CO", "tautomer_b": "CC=CC(=O)CO", "delta_h_a_to_b_kcal_per_mol": -13.3, "delta_g_a_to_b_kcal_per_mol": -13.6}
{"tautomer_a": "C=CC=C(O)CO", "tautomer_b": "CC=CC(=O)CO", "delta_h_a_to_b_kcal_per_mol": -11.4, "delta_g_a_to_b_kcal_per_mol": -11.8}